**Calculated effects of one substituent (isolated molecules, 298.15 K, ±2 kJ/mol)**

Bond dissociation enthalpy

substituent	molecule	product	bond dissociation enthalpy (kJ/mol)
ethynyl	C#CCOC(=O)NCS	C#C[CH2] + [O]C(=O)NCS	317
formyl	O=CCOC(=O)NCS	[CH2]C=O + [O]C(=O)NCS	340
methylthio	CSCOC(=O)NCS	[CH2]SC + [O]C(=O)NCS	342
carboxy	O=C(O)COC(=O)NCS	[CH2]C(=O)O + [O]C(=O)NCS	352
carbamoyl	NC(=O)COC(=O)NCS	[CH2]C(N)=O + [O]C(=O)NCS	360
trifluoromethyl	O=C(NCS)OCC(F)(F)F	[O]C(=O)NCS + [CH2]C(F)(F)F	373
isopropyl	CC(C)COC(=O)NCS	[CH2]C(C)C + [O]C(=O)NCS	383
methoxy	COCOC(=O)NCS	[CH2]OC + [O]C(=O)NCS	384
acetoxy	CC(=O)OCOC(=O)NCS	[CH2]OC(C)=O + [O]C(=O)NCS	385
benzyl	O=C(NCS)OCCc1ccccc1	[O]C(=O)NCS + [CH2]Cc1ccccc1	387
hydroxy	O=C(NCS)OCO	[O]C(=O)NCS + [CH2]O	397
fluoro	O=C(NCS)OCF	[O]C(=O)NCS + [CH2]F	400

Deprotonation enthalpy

substituent	molecule	product	deprotonation enthalpy (kJ/mol)
carbamoyl	COC(=O)C(N)C(=O)OCC(N)=O	COC(=O)C([NH-])C(=O)OCC(N)=O	1550
methylsulfonyl	COC(=O)C(N)C(=O)OCS(C)(=O)=O	COC(=O)C([NH-])C(=O)OCS(C)(=O)=O	1550
aminomethyl	COC(=O)C(N)C(=O)OCCN	COC(=O)C([NH-])C(=O)OCCN	1559
nitro	COC(=O)C(N)C(=O)OC[N+](=O)[O-]	COC(=O)C([NH-])C(=O)OC[N+](=O)[O-]	1560
bromo	COC(=O)C(N)C(=O)OCBr	COC(=O)C([NH-])C(=O)OCBr	1566
acetyl	COC(=O)C(N)C(=O)OCC(C)=O	COC(=O)C([NH-])C(=O)OCC(C)=O	1572
fluoro	COC(=O)C(N)C(=O)OCF	COC(=O)C([NH-])C(=O)OCF	1573
hydroxy	COC(=O)C(N)C(=O)OCO	COC(=O)C([NH-])C(=O)OCO	1574
chloro	COC(=O)C(N)C(=O)OCCl	COC(=O)C([NH-])C(=O)OCCl	1576
formyl	COC(=O)C(N)C(=O)OCC=O	COC(=O)C([NH-])C(=O)OCC=O	1576
methylthio	COC(=O)C(N)C(=O)OCSC	COC(=O)C([NH-])C(=O)OCSC	1576
tert-butyl	COC(=O)C(N)C(=O)OCC(C)(C)C	COC(=O)C([NH-])C(=O)OCC(C)(C)C	1598

Proton affinity

substituent	molecule	product	proton affinity (kJ/mol)
chloro	O=C(NC(Cl)Cl)c1ccccc1	[OH+]=C(NC(Cl)Cl)c1ccccc1	862
methylsulfonyl	CS(=O)(=O)C(Cl)NC(=O)c1ccccc1	CS(=O)(=O)C(Cl)NC(=[OH+])c1ccccc1	871
mercapto	O=C(NC(S)Cl)c1ccccc1	[OH+]=C(NC(S)Cl)c1ccccc1	874
formyl	O=CC(Cl)NC(=O)c1ccccc1	O=CC(Cl)NC(=[OH+])c1ccccc1	876
acetoxy	CC(=O)OC(Cl)NC(=O)c1ccccc1	CC(=O)OC(Cl)NC(=[OH+])c1ccccc1	884
methyl	CC(Cl)NC(=O)c1ccccc1	CC(Cl)NC(=[OH+])c1ccccc1	889
acetyl	CC(=O)C(Cl)NC(=O)c1ccccc1	CC(=O)C(Cl)NC(=[OH+])c1ccccc1	891
ethyl	CCC(Cl)NC(=O)c1ccccc1	CCC(Cl)NC(=[OH+])c1ccccc1	893
cyclopropyl	O=C(NC(Cl)C1CC1)c1ccccc1	[OH+]=C(NC(Cl)C1CC1)c1ccccc1	897
hydroxymethyl	O=C(NC(Cl)CO)c1ccccc1	OCC(Cl)NC(=[OH+])c1ccccc1	900
amino	NC(Cl)NC(=O)c1ccccc1	NC(Cl)NC(=[OH+])c1ccccc1	913
dimethylamino	CN(C)C(Cl)NC(=O)c1ccccc1	CN(C)C(Cl)NC(=[OH+])c1ccccc1	930